Geometry, calculated (isolated molecules, Å, at the energy minimum)

30
C13H14FNO
C -0.2611 -0.3014 1.0822
H 0.0980 -2.4110 1.0335
H -0.7737 1.0021 -1.1797
N -1.8335 -0.8667 -2.4529
C 0.7334 -0.0028 -0.0124
H 1.3424 -0.8969 -0.1644
F -3.0254 -1.1739 4.0079
C -1.3973 -1.9219 2.4886
C -0.4671 -1.6160 1.5008
C -1.9554 0.4261 2.6628
C -2.1241 -0.8903 3.0509
H -2.3449 -0.0106 -2.3622
C 1.6669 1.1625 0.3093
O -0.0776 -2.1084 -1.7673
H -2.5420 1.2024 3.1312
H 3.3134 2.2071 -0.6189
H 2.8265 1.5325 -2.9493
C -0.6263 -1.0270 -1.8480
C -1.0204 0.7105 1.6738
H 0.6053 0.7660 -3.4224
H 3.4913 0.4690 -0.6121
C 2.1956 1.2074 -2.1311
H -0.8823 1.7397 1.3697
H -1.5623 -2.9365 2.8192
C 2.7618 1.2738 -0.7436
H 1.0985 2.0962 0.3339
C 0.9631 0.7751 -2.3994
H -2.3187 -1.6909 -2.7589
H 2.0984 1.0237 1.3011
C 0.0174 0.2602 -1.3420

Structure: NC(=O)[C@@H]1C=CCC[C@H]1c1ccc(F)cc1

22
C9H9BrClNO
H 1.7972 2.8914 -1.4829
H -3.1139 -0.7104 0.5720
C -0.0731 0.1087 -0.8846
C 0.2382 1.4310 -1.1977
O -1.2799 -2.4740 1.1844
C 1.5569 1.8676 -1.2384
Br -2.2476 1.4771 1.2838
C -2.0897 -0.3492 0.6005
C 0.9699 -0.7808 -0.6210
C -1.3143 -1.2999 1.5079
N -0.7024 -0.8066 2.5973
C 2.2937 -0.3594 -0.6551
H -0.7259 0.1720 2.8133
C -1.5033 -0.3509 -0.8135
H 0.7441 -1.8128 -0.3859
H 3.1010 -1.0475 -0.4532
C 2.5740 0.9651 -0.9615
H -1.5814 -1.3807 -1.1641
H -2.1350 0.2712 -1.4456
H -0.5586 2.1305 -1.4120
Cl 4.2215 1.4983 -1.0094
H -0.1716 -1.4405 3.1658

Structure: NC(=O)[C@@H](Br)Cc1ccc(Cl)cc1